# Calculated electron affinities of radicals (isolated molecules, 298.15 K, ±2 kJ/mol)

radical	anion	electron affinity (kJ/mol)
CC(=O)C([NH])C(=O)OCC#N	CC(=O)C([NH-])C(=O)OCC#N	188
CC(=O)C(N)C(=O)O[CH]C#N	CC(=O)C(N)C(=O)O[CH-]C#N	198
CC(=O)[C](N)C(=O)OCC#N	CC(=O)[C-](N)C(=O)OCC#N	217
[CH2]S(=O)(=O)OC(C)CCc1ccccc1	[CH2-]S(=O)(=O)OC(C)CCc1ccccc1	246
[CH2]C(=O)C(N)C(=O)OCC#N	[CH2-]C(=O)C(N)C(=O)OCC#N	252
CC(C)(C)CNC(=O)c1cccc([S])c1	CC(C)(C)CNC(=O)c1cccc([S-])c1	256
COC1=Nc2ccc(F)cc2[N]1	COc1nc2ccc(F)cc2[n-]1	291
CC(C)(C)C[N]C(=O)c1cccc(S)c1	CC(C)(C)C[N-]C(=O)c1cccc(S)c1	297
[O]B(O)CCCl	[O-]B(O)CCCl	330